Enthalpies of homolysis, calculated (isolated molecules, 298.15 K, some bonds left out, machine-learned potential, ±0.5 kcal/mol):

N#CC(Cc1ccco1)=NO

bond: radicals formed, enthalpy of homolysis (kcal/mol)
C-C: [C]#N + ON=[C]Cc1ccco1, 122.7
C-C: N#C[C]=NO + [CH2]c1ccco1, 80.6
C-C: [CH2]C(C#N)=NO + [c]1ccco1, 97.8
N-O: [N]=C(C#N)Cc1ccco1 + [OH], 65.1
C-H: N#CC([CH]c1ccco1)=NO + [H], 76.7
C-H: N#CC(Cc1[c]cco1)=NO + [H], 120.3
C-H: N#CC(Cc1c[c]co1)=NO + [H], 120.2
C-H: N#CC(Cc1cc[c]o1)=NO + [H], 120.1
O-H: N#CC(Cc1ccco1)=N[O] + [H], 84.8

C#CCC(=O)N(C)CC(F)(F)F

C-C: [C]#C + [CH2]C(=O)N(C)CC(F)(F)F, 120.3
C-C: C#C[CH2] + CN([C]=O)CC(F)(F)F, 74.1
C-N: C#CC[C]=O + C[N]CC(F)(F)F, 91.5
C-N: C#CCC(=O)[N]CC(F)(F)F + [CH3], 90.3
C-N: C#CCC(=O)[N]C + [CH2]C(F)(F)F, 90.5
C-C: C#CCC(=O)N([CH2])C + F[C](F)F, 92.1
C-F: C#CCC(=O)N(C)C[C](F)F + [F], 127.3
C-H: [C]#CCC(=O)N(C)CC(F)(F)F + [H], 133.7
C-H: C#C[CH]C(=O)N(C)CC(F)(F)F + [H], 87.8
C-H: C#CCC(=O)N([CH2])CC(F)(F)F + [H], 94.2
C-H: C#CCC(=O)N(C)[CH]C(F)(F)F + [H], 95.2

O=Cc1nccc(C2CC2)n1

C-C: [CH]=O + [c]1nccc(C2CC2)n1, 91.5
C-C: O=Cc1n[c]ccn1 + [CH]1CC1, 112.6
C-H: O=[C]c1nccc(C2CC2)n1 + [H], 91.7
C-H: O=Cc1n[c]cc(C2CC2)n1 + [H], 107.5
C-H: O=Cc1nc[c]c(C2CC2)n1 + [H], 114.4
C-H: O=Cc1nccc([C]2CC2)n1 + [H], 102.9
C-H: O=Cc1nccc(C2[CH]C2)n1 + [H], 111.0

CN(C)C1CCCC(C(=O)O)C1

C-N: C[N]C + O=C(O)C1C[CH]CCC1, 77.9
C-C: CN(C)C1C[CH]CCC1 + O=[C]O, 92.3
C-O: CN(C)C1CCCC([C]=O)C1 + [OH], 109.1
C-H: [CH2]N(C)C1CCCC(C(=O)O)C1 + [H], 91.8
C-H: CN(C)[C]1CCCC(C(=O)O)C1 + [H], 92.3
C-H: CN(C)C1[CH]CCC(C(=O)O)C1 + [H], 99.3
C-H: CN(C)C1C[CH]CC(C(=O)O)C1 + [H], 99.4
C-H: CN(C)C1CC[CH]C(C(=O)O)C1 + [H], 99.5
C-H: CN(C)C1CCC[C](C(=O)O)C1 + [H], 90.4
O-H: CN(C)C1CCCC(C([O])=O)C1 + [H], 109.1
C-H: CN(C)C1[CH]C(C(=O)O)CCC1 + [H], 97.9

COC(=O)CC(=O)Nc1cccc(C(C)(C)C)c1

C-O: [CH3] + CC(C)(C)c1cccc(NC(=O)CC([O])=O)c1, 90.3
C-O: C[O] + CC(C)(C)c1cccc(NC(=O)C[C]=O)c1, 101.9
C-C: CO[C]=O + [CH2]C(=O)Nc1cccc(C(C)(C)C)c1, 90.7
C-C: [CH2]C(=O)OC + CC(C)(C)c1cccc(N[C]=O)c1, 84.5
C-N: COC(=O)C[C]=O + CC(C)(C)c1cccc([NH])c1, 87.1
C-N: COC(=O)CC([NH])=O + CC(C)(C)c1c[c]ccc1, 113.2
C-C: COC(=O)CC(=O)Nc1c[c]ccc1 + C[C](C)C, 98.6
C-C: COC(=O)CC(=O)Nc1cccc([C](C)C)c1 + [CH3], 76.1
C-H: [CH2]OC(=O)CC(=O)Nc1cccc(C(C)(C)C)c1 + [H], 100.0
C-H: COC(=O)[CH]C(=O)Nc1cccc(C(C)(C)C)c1 + [H], 92.0
N-H: COC(=O)CC(=O)[N]c1cccc(C(C)(C)C)c1 + [H], 98.8
C-H: COC(=O)CC(=O)Nc1[c]ccc(C(C)(C)C)c1 + [H], 113.7
C-H: COC(=O)CC(=O)Nc1c[c]cc(C(C)(C)C)c1 + [H], 112.4
C-H: COC(=O)CC(=O)Nc1cc[c]c(C(C)(C)C)c1 + [H], 112.0
C-H: [CH2]C(C)(C)c1cccc(NC(=O)CC(=O)OC)c1 + [H], 102.3
C-H: COC(=O)CC(=O)Nc1[c]c(C(C)(C)C)ccc1 + [H], 111.6

O=C(CCc1ccccc1)OP(=O)(O)O

C-C: O=[C]OP(=O)(O)O + [CH2]Cc1ccccc1, 99.1
C-C: [CH2]C(=O)OP(=O)(O)O + [CH2]c1ccccc1, 76.2
C-C: [CH2]CC(=O)OP(=O)(O)O + [c]1ccccc1, 105.1
C-O: O=[C]CCc1ccccc1 + [O]P(=O)(O)O, 103.6
O-P: [O]C(=O)CCc1ccccc1 + O=[P](O)O, 112.7
O-P: O=C(CCc1ccccc1)O[P](=O)O + [OH], 125.0
C-H: O=C([CH]Cc1ccccc1)OP(=O)(O)O + [H], 94.1
C-H: O=C(C[CH]c1ccccc1)OP(=O)(O)O + [H], 91.6
C-H: O=C(CCc1[c]cccc1)OP(=O)(O)O + [H], 112.4
C-H: O=C(CCc1c[c]ccc1)OP(=O)(O)O + [H], 113.1
C-H: O=C(CCc1cc[c]cc1)OP(=O)(O)O + [H], 113.4
O-H: [O]P(=O)(O)OC(=O)CCc1ccccc1 + [H], 117.1